Isomers (computed, gas phase, 298.15 K)

C11H15NO2 (±0.01 eV):

isomer,relative enthalpy (eV)
CC(=O)N[C@@H]1CC[C@@H](c2ccco2)C1,0.079
CC(=O)N[C@@H]1CC[C@H](c2ccco2)C1,0.000

C10H19N3O2 (±0.011 eV):

isomer,relative enthalpy (eV)
N[C@@H]1C[C@@H]2[C@H](C(=O)O)CCNC[C@]2(N)C1,0.066
N[C@@H]1C[C@@H]2[C@@H](C(=O)O)CCNC[C@@]2(N)C1,0.053
N[C@@H]1C[C@@H]2[C@H](C(=O)O)CCNC[C@@]2(N)C1,0.042
N[C@@H]1C[C@@H]2[C@@H](C(=O)O)CCNC[C@]2(N)C1,0.000

C2H2FN3 (±0.013 eV):

isomer,relative enthalpy (eV)
Fn1ccnn1,3.099
[N-]=[N+]=N/C=C\F,2.152
Fc1cnn[nH]1,1.053
Fc1c[nH]nn1,0.897
Fc1nc[nH]n1,0.000

C14H9N3O2 (±0.04 eV):

isomer,relative enthalpy (eV)
O=C(Oc1cccc2cnncc12)c1cccnc1,1.129
O=C(Oc1ccccn1)c1ccc2nnccc2c1,0.975
O=C(Oc1ncc2ccccc2n1)c1ccccn1,0.000